# Reaction enthalpies from bond strengths (computed, gas phase, 298.15 K, bond dissociation enthalpies in kJ/mol, machine-learned potential, ±2 kJ/mol)

CC(C)(C)Cc1nnsn1 + chloromethane (CCl) → methane (C) + CC(C)(CCl)Cc1nnsn1
Broken: H-C in CC(C)(C)Cc1nnsn1 429, C-Cl in chloromethane (CCl) 350
Formed: H-C in methane (C) 438, C-Cl in CC(C)(CCl)Cc1nnsn1 357
ΔH = 779 - 795 = -16 kJ/mol

C=C(F)C1CC1 + hydrogen chloride (Cl) → C=C(Cl)C1CC1 + hydrogen fluoride (F)
Broken: C-F in C=C(F)C1CC1 515, Cl-H in hydrogen chloride (Cl) 431
Formed: C-Cl in C=C(Cl)C1CC1 388, F-H in hydrogen fluoride (F) 570
ΔH = 946 - 958 = -12 kJ/mol

COC(=O)C1CC(CN)CCC1=O + ammonia (N) → methylamine (CN) + NCC1CCC(=O)C(C(=O)O)C1
Broken: C-O in COC(=O)C1CC(CN)CCC1=O 371, N-H in ammonia (N) 449
Formed: C-N in methylamine (CN) 352, O-H in NCC1CCC(=O)C(C(=O)O)C1 461
ΔH = 820 - 813 = 7 kJ/mol

O=C(O)c1cnc(Cc2ccccc2)cn1 + hydrogen peroxide (OO) → O=C(O)c1cnc(CO)cn1 + phenol (Oc1ccccc1)
Broken: C-C in O=C(O)c1cnc(Cc2ccccc2)cn1 382, O-O in hydrogen peroxide (OO) 210
Formed: C-O in O=C(O)c1cnc(CO)cn1 344, C-O in phenol (Oc1ccccc1) 466
ΔH = 592 - 810 = -218 kJ/mol

C=[N+](C)[O-] + bromine (BrBr) → C[N+]([O-])=CBr + hydrogen bromide (Br)
Broken: C-H in C=[N+](C)[O-] 479, Br-Br in bromine (BrBr) 192
Formed: C-Br in C[N+]([O-])=CBr 341, H-Br in hydrogen bromide (Br) 365
ΔH = 671 - 706 = -35 kJ/mol